Isomers, calculated (isolated molecules, 298.15 K)

C10H19NO3 (±0.01 eV):

{"isomer": "COC(=O)[C@@H]1CC[C@@H](CO)[C@@H](CN)C1", "relative_enthalpy_ev": 0.000}
{"isomer": "COC(=O)[C@@H]1CC[C@@H](CO)[C@H](CN)C1", "relative_enthalpy_ev": 0.023}
{"isomer": "COC(=O)[C@@H]1CC[C@H](CO)[C@H](CN)C1", "relative_enthalpy_ev": 0.130}
{"isomer": "COC(=O)[C@@H]1CC[C@H](CO)[C@@H](CN)C1", "relative_enthalpy_ev": 0.162}

C13H15F3O3 (±0.04 eV):

{"isomer": "CC(C)(C)c1ccccc1C(=O)OCOC(F)(F)F", "relative_enthalpy_ev": 0.000}
{"isomer": "OCCc1ccccc1O[C@@H](OC(F)(F)F)C1CC1", "relative_enthalpy_ev": 1.372}

C11H14O3 (±0.03 eV):

{"isomer": "O=C(O)CCCCOc1ccccc1", "relative_enthalpy_ev": 0.000}
{"isomer": "COc1ccc(CCCC(=O)O)cc1", "relative_enthalpy_ev": 0.023}
{"isomer": "COc1ccc(CCOC(C)=O)cc1", "relative_enthalpy_ev": 0.366}
{"isomer": "COC(=O)CCCOc1ccccc1", "relative_enthalpy_ev": 0.424}
{"isomer": "COC(=O)CCc1ccc(OC)cc1", "relative_enthalpy_ev": 0.477}

C12H15NO3 (±0.011 eV):

{"isomer": "Nc1ccc([C@@H]2C(=O)OC[C@H]2CCO)cc1", "relative_enthalpy_ev": 0.000}
{"isomer": "Nc1ccc([C@@H]2C(=O)OC[C@@H]2CCO)cc1", "relative_enthalpy_ev": 0.074}